Effects of one substituent (calculated, gas phase, 298.15 K, ±0.02 eV)

Bond dissociation enthalpy:

substituent	molecule	product	bond dissociation enthalpy (eV)
carboxy	C=CCC(=O)C(O)C(=O)O	C=CCC(=O)[CH]C(=O)O + [OH]	3.855
dimethylamino	C=CCC(=O)C(O)N(C)C	C=CCC(=O)[CH]N(C)C + [OH]	3.469
H	C=CCC(=O)CO	[CH2]C(=O)CC=C + [OH]	3.906
propargyl	C#CCC(O)C(=O)CC=C	C#CC[CH]C(=O)CC=C + [OH]	3.893
phenoxy	C=CCC(=O)C(O)Oc1ccccc1	C=CCC(=O)[CH]Oc1ccccc1 + [OH]	3.887

substituent	molecule	product	bond dissociation enthalpy (eV)
methylsulfinyl	CS(=O)CCCO	CS(=O)C[CH]CO + [H]	4.186
vinyl	C=CCCCO	C=CC[CH]CO + [H]	4.326
methoxymethyl	COCCCCO	COCC[CH]CO + [H]	4.279
4-methylphenyl	Cc1ccc(CCCO)cc1	Cc1ccc(C[CH]CO)cc1 + [H]	4.322
4-methoxyphenyl	COc1ccc(CCCO)cc1	COc1ccc(C[CH]CO)cc1 + [H]	4.323

Proton affinity:

substituent	molecule	product	proton affinity (eV)
silyl	COP(=O)(OC)OC[SiH3]	COP(=O)(OC)[OH+]C[SiH3]	8.008
methyl	CCOP(=O)(OC)OC	CC[OH+]P(=O)(OC)OC	8.074
H	trimethyl phosphate (COP(=O)(OC)OC)	COP(=O)(OC)[OH+]C	7.920
methoxymethyl	COCCOP(=O)(OC)OC	COCC[OH+]P(=O)(OC)OC	8.443
nitro	COP(=O)(OC)OC[N+](=O)[O-]	COP(=O)(OC)[OH+]C[N+](=O)[O-]	7.532